# Geometry and vibrations, computed (isolated molecules, Å, at the energy minimum)

## CN[C@](O)(/C=N/O)C[C@H]1C[C@H](O)[C@H](C(C)(C)C)C[C@H](C(=O)O)N1, C15H29N3O5

Harmonic vibrations (cm^-1): 10, 36, 38, 47, 52, 63, 95, 104, 118, 123, 144, 163, 190, 212, 215, 225, 232, 244, 255, 264, 283, 287, 300, 317, 324, 337, 339, 354, 363, 389, 404, 410, 414, 432, 453, 467, 485, 500, 516, 534, 592, 608, 624, 653, 688, 720, 737, 743, 754, 782, 794, 825, 854, 856, 920, 921, 932, 948, 952, 954, 960, 984, 992, 1000, 1027, 1036, 1046, 1051, 1055, 1068, 1097, 1113, 1122, 1146, 1157, 1170, 1174, 1195, 1205, 1209, 1224, 1237, 1243, 1262, 1270, 1272, 1281, 1297, 1305, 1328, 1339, 1352, 1356, 1359, 1379, 1385, 1393, 1401, 1405, 1407, 1411, 1425, 1434, 1440, 1460, 1474, 1475, 1485, 1486, 1491, 1498, 1499, 1507, 1511, 1516, 1517, 1518, 1528, 1538, 1710, 1807, 2979, 2980, 3022, 3022, 3024, 3026, 3029, 3033, 3050, 3068, 3077, 3085, 3093, 3096, 3097, 3099, 3103, 3111, 3117, 3131, 3133, 3135, 3148, 3515, 3580, 3623, 3754, 3769, 3840
Zero-point energy: 285.0 kcal/mol
Entropy at 298.15 K (vibrations below 60 cm^-1 counted as 60): 694.9 J/(mol K)
Rotational constants (GHz): 0.388, 0.135, 0.113

52
CN[C@](O)(/C=N/O)C[C@H]1C[C@H](O)[C@H](C(C)(C)C)C[C@H](C(=O)O)N1 C15H29N3O5
H 0.561 1.451 -0.924
H 2.031 -1.812 1.164
C -2.234 1.691 3.262
N -0.617 -0.143 -1.699
C 3.623 -3.067 1.255
H 0.689 -0.161 1.013
H -2.243 0.631 3.509
C -0.401 1.269 -1.425
H -3.229 3.931 2.365
H 1.674 -1.151 -2.379
C -0.083 -0.821 0.608
C 0.164 -1.083 -0.885
H -1.406 2.931 -0.530
H 3.119 -4.034 1.192
C -2.574 1.956 1.792
C -1.515 1.849 -0.548
H 2.119 -0.131 -1.009
H -0.087 3.714 -3.459
C 3.798 -2.242 -1.535
O -2.490 -0.836 0.192
O 1.798 -3.438 -0.935
H 3.784 -2.820 2.301
H 0.005 -1.779 1.126
H -4.700 1.941 2.126
H 2.362 -4.034 -1.442
H 5.381 -3.950 -3.372
N 2.871 -1.983 0.632
H -1.250 2.093 3.513
O 5.298 -3.120 -2.897
H 4.451 -1.376 -1.484
H -2.229 -0.703 -0.733
H -4.255 1.564 0.461
H -2.988 3.764 0.633
H -4.046 0.349 1.709
H -1.591 3.902 1.710
C 1.645 -1.075 -1.289
H -1.669 -0.508 1.983
C -0.305 2.009 -2.743
N 4.081 -3.265 -2.228
O -0.340 1.492 -3.830
H -0.459 -0.313 -2.685
O -0.152 3.334 -2.574
H -2.968 2.179 3.904
H 4.600 -3.157 0.781
C -3.974 1.414 1.503
C -2.592 3.476 1.606
H -0.525 1.649 1.317
H -0.230 -2.070 -1.121
C 2.509 -2.225 -0.748
C -1.481 1.318 0.887
C -1.462 -0.226 0.952
H -2.471 1.616 -1.022

## CN[C@](O)(/C=N/O)C[C@H]1C[C@H](O)[C@@H](C(C)(C)C)C[C@H](C(=O)O)N1, C15H29N3O5

Harmonic vibrations (cm^-1): 18, 31, 40, 53, 56, 65, 71, 103, 123, 129, 155, 170, 172, 187, 202, 209, 222, 234, 257, 265, 280, 288, 304, 313, 331, 358, 365, 374, 384, 392, 410, 412, 414, 417, 460, 471, 477, 487, 514, 534, 588, 607, 628, 654, 685, 709, 726, 767, 782, 800, 822, 828, 858, 867, 902, 915, 932, 944, 948, 949, 958, 959, 962, 980, 1008, 1033, 1038, 1046, 1066, 1072, 1086, 1106, 1123, 1141, 1145, 1162, 1178, 1198, 1202, 1206, 1210, 1231, 1242, 1253, 1262, 1276, 1282, 1291, 1307, 1314, 1320, 1335, 1358, 1379, 1387, 1393, 1400, 1403, 1406, 1408, 1418, 1429, 1432, 1433, 1452, 1460, 1474, 1484, 1489, 1495, 1497, 1498, 1514, 1517, 1520, 1526, 1527, 1533, 1543, 1708, 1811, 3006, 3017, 3021, 3028, 3028, 3031, 3036, 3052, 3065, 3074, 3083, 3089, 3092, 3096, 3099, 3100, 3101, 3106, 3107, 3114, 3123, 3129, 3130, 3526, 3534, 3562, 3767, 3840, 3844
Zero-point energy: 285.0 kcal/mol
Entropy at 298.15 K (vibrations below 60 cm^-1 counted as 60): 696.3 J/(mol K)
Rotational constants (GHz): 0.436, 0.136, 0.127

52
CN[C@](O)(/C=N/O)C[C@H]1C[C@H](O)[C@@H](C(C)(C)C)C[C@H](C(=O)O)N1 C15H29N3O5
H -5.099 -0.162 3.241
H -0.301 -1.517 0.741
H -0.937 2.134 0.649
C 2.662 -0.082 -3.311
C 3.715 -1.712 -1.747
H 0.001 -0.680 -3.032
C 2.405 -1.301 -2.425
H -2.055 5.297 3.835
C -4.265 0.531 3.322
C -2.402 1.434 2.035
N -0.357 -0.525 0.940
N -3.619 0.639 2.015
H 3.412 -0.909 2.788
H 1.060 -2.261 -3.868
H 4.165 -0.896 -1.184
O -2.660 4.860 3.231
C -2.809 2.846 2.373
C 1.325 -1.010 -1.351
H -2.203 -0.584 0.084
H 3.408 -0.321 -4.070
C 1.684 0.163 -0.435
H 1.288 -1.908 -0.723
H -1.026 0.226 2.569
H -3.716 3.227 1.911
H 2.757 0.209 -0.259
O 2.898 -0.245 2.311
C -0.952 0.262 -1.406
H -3.387 -0.291 1.690
O 1.650 -2.066 1.927
C 1.840 -0.886 1.784
H 1.417 1.114 -0.891
H -3.587 0.193 4.108
H 1.758 0.243 -3.828
H 2.744 -2.730 -4.014
H -0.441 1.212 -1.566
O -0.865 -2.059 -1.768
H -2.527 1.888 -0.062
N -2.092 3.577 3.124
H -1.868 0.304 -1.998
H 1.786 -3.368 -2.684
C -0.098 -0.867 -1.959
H -4.665 1.502 3.611
C 1.963 -2.480 -3.296
H 4.440 -2.024 -2.499
H -0.392 -2.788 -2.174
C -1.356 0.103 0.068
O -1.450 0.999 2.982
C -1.794 1.457 0.623
C 0.984 0.035 0.944
H 3.554 -2.549 -1.065
H 3.039 0.758 -2.728
H 0.970 1.009 1.433

## CN[C@](O)(CCO)c1c(C=O)cccc1C(=O)Nc1cccs1, C16H18N2O4S

Harmonic vibrations (cm^-1): 24, 31, 34, 62, 88, 101, 122, 146, 162, 166, 173, 194, 209, 218, 236, 245, 253, 284, 292, 307, 316, 348, 349, 382, 395, 448, 482, 485, 513, 525, 534, 544, 553, 568, 592, 624, 645, 666, 684, 688, 697, 725, 751, 755, 767, 786, 824, 845, 861, 868, 896, 917, 920, 945, 960, 975, 1001, 1023, 1058, 1067, 1082, 1096, 1099, 1110, 1121, 1148, 1156, 1179, 1188, 1190, 1209, 1210, 1235, 1262, 1266, 1295, 1303, 1323, 1378, 1390, 1418, 1427, 1436, 1446, 1461, 1477, 1485, 1487, 1494, 1497, 1507, 1511, 1538, 1554, 1590, 1619, 1630, 1713, 1743, 2962, 3029, 3030, 3044, 3079, 3096, 3100, 3115, 3176, 3183, 3212, 3222, 3262, 3272, 3556, 3625, 3663, 3723
Zero-point energy: 204.4 kcal/mol
Entropy at 298.15 K (vibrations below 60 cm^-1 counted as 60): 627.1 J/(mol K)
Rotational constants (GHz): 0.441, 0.160, 0.146

41
CN[C@](O)(CCO)c1c(C=O)cccc1C(=O)Nc1cccs1 C16H18N2O4S
H -0.210 -1.963 1.316
O -0.784 2.522 1.337
O -0.767 1.113 -2.819
C 2.109 1.794 1.255
C 0.339 -1.148 -0.451
C -2.631 -4.316 -1.413
C 2.176 3.237 1.596
H -0.540 0.206 -2.579
C 0.257 1.930 -2.282
C 3.498 -0.203 1.301
S -2.019 -3.991 1.043
C -0.308 1.734 0.263
H -0.217 3.304 1.394
H 0.573 3.391 -0.757
O 0.316 -1.174 -1.671
H -3.654 -5.538 0.106
C 2.484 -0.892 0.662
C 1.281 -0.260 0.325
C -0.156 2.612 -0.987
H -1.238 -2.807 -2.276
H -2.706 1.026 1.574
H 4.424 -0.694 1.561
H 1.171 1.347 -2.139
N -1.270 0.685 0.026
H 2.614 -1.934 0.400
C -2.041 0.256 1.184
H -2.621 -0.622 0.905
H -1.119 3.105 -1.135
C -2.942 -4.781 -0.172
H -3.098 -4.682 -2.313
H 0.475 2.707 -3.015
C 1.046 1.086 0.633
H 4.089 1.706 2.057
C -1.208 -3.022 -0.135
C 3.301 1.139 1.579
O 1.343 4.105 1.435
N -0.260 -2.103 0.322
H -1.865 0.929 -0.753
C -1.629 -3.301 -1.405
H 3.148 3.514 2.035
H -1.363 -0.020 1.993

## CN[C@](O)(F)[P@](C)c1c(F)nnnc1NNC(F)F, C7H11F4N6OP

Harmonic vibrations (cm^-1): 27, 30, 46, 58, 69, 75, 98, 146, 157, 165, 171, 206, 213, 214, 225, 263, 264, 301, 328, 342, 373, 380, 426, 430, 500, 505, 531, 542, 548, 561, 580, 672, 694, 711, 739, 767, 788, 809, 841, 887, 897, 906, 921, 928, 999, 1009, 1062, 1079, 1084, 1094, 1104, 1147, 1172, 1189, 1225, 1269, 1272, 1325, 1354, 1372, 1374, 1435, 1460, 1471, 1482, 1488, 1488, 1495, 1510, 1534, 1539, 1583, 1652, 3038, 3053, 3126, 3136, 3138, 3138, 3169, 3249, 3490, 3545, 3815
Zero-point energy: 133.7 kcal/mol
Entropy at 298.15 K (vibrations below 60 cm^-1 counted as 60): 599.6 J/(mol K)
Rotational constants (GHz): 0.375, 0.323, 0.211

30
CN[C@](O)(F)[P@](C)c1c(F)nnnc1NNC(F)F C7H11F4N6OP
F 1.654 -3.233 1.904
F 0.584 3.352 -0.872
H 0.335 0.609 3.139
C -2.978 0.164 -1.296
N -1.934 0.139 -0.260
N 1.343 1.417 -1.749
N 3.566 -1.558 -0.395
H -1.642 -2.933 -0.013
H 2.161 0.954 -2.136
H -3.958 -0.105 -0.905
C 1.059 -1.289 0.751
C -0.407 0.552 2.345
H 2.199 3.262 -2.051
C -1.817 -1.087 0.446
N 0.833 0.615 -0.714
C 1.701 2.699 -1.266
H -2.708 -0.525 -2.088
C 1.960 -2.299 1.018
O -1.696 -2.094 -0.481
H -0.152 1.278 1.575
N 2.799 -0.562 -0.763
C 1.564 -0.414 -0.238
N 3.162 -2.455 0.480
H -3.014 1.170 -1.704
F -2.995 -1.316 1.190
H -1.377 0.790 2.782
H -2.097 0.876 0.415
H -0.186 0.521 -0.701
P -0.466 -1.188 1.762
F 2.509 2.663 -0.174

## CN[C@](O)(c1cnc(Br)nc1)[C@H]1CN[C@@H](COC)C[C@@]1(F)Cl, C13H19BrClFN4O2

Harmonic vibrations (cm^-1): 22, 28, 37, 55, 76, 93, 103, 108, 118, 134, 150, 171, 179, 205, 221, 226, 235, 264, 281, 296, 305, 319, 340, 360, 377, 390, 412, 421, 433, 446, 475, 492, 505, 530, 577, 588, 638, 642, 671, 732, 772, 784, 799, 838, 866, 898, 936, 953, 976, 982, 1001, 1009, 1022, 1056, 1062, 1084, 1104, 1126, 1143, 1147, 1155, 1160, 1163, 1182, 1184, 1196, 1198, 1203, 1208, 1229, 1237, 1244, 1255, 1271, 1301, 1322, 1334, 1354, 1370, 1376, 1387, 1401, 1408, 1427, 1436, 1462, 1478, 1484, 1498, 1501, 1502, 1509, 1513, 1518, 1527, 1542, 1586, 1622, 2960, 3000, 3030, 3031, 3034, 3048, 3058, 3059, 3067, 3101, 3118, 3121, 3135, 3146, 3184, 3215, 3524, 3596, 3791
Zero-point energy: 206.1 kcal/mol
Entropy at 298.15 K (vibrations below 60 cm^-1 counted as 60): 655.3 J/(mol K)
Rotational constants (GHz): 0.327, 0.098, 0.083

41
CN[C@](O)(c1cnc(Br)nc1)[C@H]1CN[C@@H](COC)C[C@@]1(F)Cl C13H19BrClFN4O2
C 0.408 -2.494 -0.953
H -0.418 -3.832 0.517
N -1.675 0.728 1.052
C -2.193 5.438 0.761
H -1.565 -0.756 -0.403
C 0.411 -2.251 -2.322
H -2.183 5.560 1.848
C -1.020 -0.448 0.489
H 0.512 0.175 -0.917
N 2.516 -1.421 -0.574
C -1.166 1.952 0.457
O 1.198 -2.306 1.238
C 0.330 2.173 0.746
Cl 1.049 0.418 2.711
O -1.461 4.298 0.373
H 2.874 -3.341 -1.336
H -1.723 6.300 0.298
C 1.067 0.859 0.956
H 1.522 -1.712 1.922
N -0.304 -2.974 -3.186
C 3.333 -2.628 -0.653
H -1.521 0.753 2.051
H -1.961 3.175 2.032
C -1.016 -3.953 -2.646
H 1.019 -1.458 -2.738
C 0.467 -0.246 0.092
N -1.094 -4.304 -1.374
H 0.473 2.808 1.620
H -3.038 2.982 0.635
H 4.304 -2.356 -1.058
C 1.205 -1.613 -0.004
H -3.232 5.370 0.426
H 3.009 -0.691 -0.084
H 3.472 -3.122 0.311
H -1.087 -1.259 1.213
H -1.306 1.862 -0.624
C -0.372 -3.560 -0.527
Br -2.045 -4.979 -3.849
H 0.810 2.667 -0.098
F 2.396 1.067 0.666
C -1.995 3.123 0.934

## CN[C@](O)(c1cnc(Br)nc1)[C@@H]1CN[C@H](COC)C[C@]1(F)Cl, C13H19BrClFN4O2

Harmonic vibrations (cm^-1): 30, 31, 59, 80, 102, 104, 112, 121, 137, 145, 162, 185, 199, 214, 217, 248, 252, 267, 280, 301, 302, 320, 334, 354, 379, 393, 397, 412, 418, 446, 455, 513, 523, 545, 580, 629, 642, 656, 692, 740, 777, 793, 801, 823, 852, 892, 907, 944, 959, 972, 984, 1009, 1016, 1035, 1052, 1060, 1073, 1089, 1100, 1133, 1158, 1162, 1165, 1169, 1180, 1192, 1204, 1213, 1224, 1228, 1237, 1258, 1275, 1283, 1285, 1309, 1332, 1357, 1366, 1386, 1402, 1411, 1416, 1422, 1436, 1460, 1480, 1485, 1492, 1494, 1504, 1507, 1513, 1520, 1522, 1538, 1582, 1621, 2969, 2997, 3013, 3036, 3055, 3057, 3070, 3079, 3101, 3101, 3135, 3141, 3144, 3156, 3199, 3215, 3552, 3585, 3795
Zero-point energy: 206.5 kcal/mol
Entropy at 298.15 K (vibrations below 60 cm^-1 counted as 60): 639.1 J/(mol K)
Rotational constants (GHz): 0.310, 0.157, 0.132

41
CN[C@](O)(c1cnc(Br)nc1)[C@@H]1CN[C@H](COC)C[C@]1(F)Cl C13H19BrClFN4O2
H -1.360 1.905 1.769
N 2.062 -0.230 2.399
C -0.681 2.112 -1.517
C 0.776 -0.119 1.747
C 1.382 1.713 -0.155
H -2.831 -1.732 -1.857
N -1.209 2.502 -0.210
Br -0.675 -4.426 -2.264
C -2.780 -0.779 -2.375
O -1.839 0.021 -1.688
H -1.608 -1.510 1.422
H 3.297 -1.444 3.543
H -0.841 3.412 0.031
H 1.308 1.638 -2.281
H 1.588 -1.869 3.602
C 2.392 -1.541 2.948
H 0.512 0.292 -1.465
H -2.643 1.815 -2.318
C -0.835 -1.819 0.734
H -1.334 1.157 -3.331
N 1.057 -2.732 -0.990
H 2.553 -2.317 2.194
H 0.981 1.983 1.888
H -2.468 -0.945 -3.410
C 0.672 1.369 -1.439
O -0.207 -0.207 2.772
Cl 3.086 1.140 -0.250
H 0.163 0.289 3.510
N -1.165 -2.773 -0.141
C -0.199 -3.143 -0.963
H -3.766 -0.306 -2.374
H -1.374 0.619 0.584
C 0.620 1.301 1.115
H -0.539 3.035 -2.081
H 2.802 0.126 1.814
C -1.686 1.284 -2.298
F 1.505 3.091 -0.089
C 1.362 -1.783 -0.100
C 0.433 -1.245 0.782
H 2.389 -1.445 -0.107
C -0.898 1.559 0.850